**Bond dissociation enthalpies, computed (isolated molecules, 298.15 K, some bonds left out, ±0.7 kcal/mol)**

**CC(=O)NC1(C(F)(F)F)CCSC1C(=O)OCNO**

| bond | radicals formed | bond dissociation enthalpy (kcal/mol) |
| --- | --- | --- |
| C-C | [CH3] + O=[C]NC1(C(F)(F)F)CCSC1C(=O)OCNO | 89.6 |
| C-N | C[C]=O + [NH]C1(C(F)(F)F)CCSC1C(=O)OCNO | 99.1 |
| C-N | CC([NH])=O + O=C(OCNO)C1SCC[C]1C(F)(F)F | 92.7 |
| C-C | CC(=O)N[C]1CCSC1C(=O)OCNO + F[C](F)F | 88.3 |
| C-F | CC(=O)NC1([C](F)F)CCSC1C(=O)OCNO + [F] | 127.1 |
| C-C | CC(=O)NC1(C(F)(F)F)[CH]SCC1 + O=[C]OCNO | 83.3 |
| C-O | CC(=O)NC1(C(F)(F)F)CCSC1[C]=O + [O]CNO | 103.3 |
| C-O | CC(=O)NC1(C(F)(F)F)CCSC1C([O])=O + [CH2]NO | 84.9 |
| C-N | [CH2]OC(=O)C1SCCC1(NC(C)=O)C(F)(F)F + [NH]O | 76.3 |
| N-O | CC(=O)NC1(C(F)(F)F)CCSC1C(=O)OC[NH] + [OH] | 66.0 |
| C-H | [CH2]C(=O)NC1(C(F)(F)F)CCSC1C(=O)OCNO + [H] | 98.9 |
| N-H | CC(=O)[N]C1(C(F)(F)F)CCSC1C(=O)OCNO + [H] | 111.1 |
| C-H | CC(=O)NC1(C(F)(F)F)[CH]CSC1C(=O)OCNO + [H] | 98.0 |
| C-H | CC(=O)NC1(C(F)(F)F)C[CH]SC1C(=O)OCNO + [H] | 96.3 |
| C-H | CC(=O)NC1(C(F)(F)F)CCS[C]1C(=O)OCNO + [H] | 81.3 |
| C-H | CC(=O)NC1(C(F)(F)F)CCSC1C(=O)O[CH]NO + [H] | 98.6 |
| N-H | CC(=O)NC1(C(F)(F)F)CCSC1C(=O)OC[N]O + [H] | 87.2 |
| O-H | CC(=O)NC1(C(F)(F)F)CCSC1C(=O)OCN[O] + [H] | 78.6 |

**CC(=O)NC1(C(N)=O)CCC(C(=O)Nc2nc(C(F)F)n[nH]2)C1**

| bond | radicals formed | bond dissociation enthalpy (kcal/mol) |
| --- | --- | --- |
| C-C | [CH3] + NC(=O)C1(N[C]=O)CCC(C(=O)Nc2nc(C(F)F)n[nH]2)C1 | 90.7 |
| C-N | C[C]=O + [NH]C1(C(N)=O)CCC(C(=O)Nc2nc(C(F)F)n[nH]2)C1 | 95.1 |
| C-N | CC([NH])=O + NC(=O)[C]1CCC(C(=O)Nc2nc(C(F)F)n[nH]2)C1 | 93.9 |
| C-C | CC(=O)N[C]1CCC(C(=O)Nc2nc(C(F)F)n[nH]2)C1 + N[C]=O | 86.4 |
| C-N | CC(=O)NC1([C]=O)CCC(C(=O)Nc2nc(C(F)F)n[nH]2)C1 + [NH2] | 102.4 |
| C-C | CC(=O)NC1(C(N)=O)C[CH]CC1 + O=[C]Nc1nc(C(F)F)n[nH]1 | 93.6 |
| C-N | CC(=O)NC1(C(N)=O)CCC([C]=O)C1 + [NH]c1nc(C(F)F)n[nH]1 | 91.2 |
| C-N | CC(=O)NC1(C(N)=O)CCC(C([NH])=O)C1 + FC(F)c1n[c][nH]n1 | 125.1 |
| C-C | CC(=O)NC1(C(N)=O)CCC(C(=O)Nc2n[c]n[nH]2)C1 + F[CH]F | 111.3 |
| C-F | CC(=O)NC1(C(N)=O)CCC(C(=O)Nc2nc([CH]F)n[nH]2)C1 + [F] | 110.7 |
| C-H | [CH2]C(=O)NC1(C(N)=O)CCC(C(=O)Nc2nc(C(F)F)n[nH]2)C1 + [H] | 98.5 |
| N-H | CC(=O)NC1(C([NH])=O)CCC(C(=O)Nc2nc(C(F)F)n[nH]2)C1 + [H] | 117.5 |
| C-H | CC(=O)NC1(C(N)=O)[CH]CC(C(=O)Nc2nc(C(F)F)n[nH]2)C1 + [H] | 98.5 |
| C-H | CC(=O)NC1(C(N)=O)C[CH]C(C(=O)Nc2nc(C(F)F)n[nH]2)C1 + [H] | 97.4 |
| C-H | CC(=O)NC1(C(N)=O)CC[C](C(=O)Nc2nc(C(F)F)n[nH]2)C1 + [H] | 94.3 |
| N-H | CC(=O)NC1(C(N)=O)CCC(C(=O)[N]c2nc(C(F)F)n[nH]2)C1 + [H] | 106.2 |
| C-H | CC(=O)NC1(C(N)=O)CCC(C(=O)Nc2nc([C](F)F)n[nH]2)C1 + [H] | 100.0 |
| N-H | CC(=O)NC1(C(N)=O)CCC(C(=O)NC2=NC(C(F)F)=N[N]2)C1 + [H] | 108.1 |
| C-H | CC(=O)NC1(C(N)=O)[CH]C(C(=O)Nc2nc(C(F)F)n[nH]2)CC1 + [H] | 97.8 |

**CC(=O)NC1(C(N)=O)CCCCC1**

| bond | radicals formed | bond dissociation enthalpy (kcal/mol) |
| --- | --- | --- |
| C-C | [CH3] + NC(=O)C1(N[C]=O)CCCCC1 | 89.0 |
| C-N | C[C]=O + [NH]C1(C(N)=O)CCCCC1 | 95.0 |
| C-N | CC([NH])=O + NC(=O)[C]1CCCCC1 | 90.9 |
| C-C | CC(=O)N[C]1CCCCC1 + N[C]=O | 83.6 |
| C-N | CC(=O)NC1([C]=O)CCCCC1 + [NH2] | 101.1 |
| C-H | [CH2]C(=O)NC1(C(N)=O)CCCCC1 + [H] | 98.4 |
| N-H | CC(=O)[N]C1(C(N)=O)CCCCC1 + [H] | 106.7 |
| N-H | CC(=O)NC1(C([NH])=O)CCCCC1 + [H] | 112.6 |
| C-H | CC(=O)NC1(C(N)=O)[CH]CCCC1 + [H] | 99.4 |
| C-H | CC(=O)NC1(C(N)=O)C[CH]CCC1 + [H] | 99.1 |
| C-H | CC(=O)NC1(C(N)=O)CC[CH]CC1 + [H] | 99.2 |